## Conformers (computed, gas phase, atoms numbered as in the SMILES, hydrogens last, ±0.4 kJ/mol)

### CN(/C=C/c1ccccc1)CN

conformer: shape | energy above the lowest (kJ/mol)
1: C1-N2-C3-C4 6°; C3-C4-C5-C6 -22°; C1-N2-C11-N12 67°; N2-C11-N12-H25 57° | 0.0
2: C1-N2-C3-C4 -153°; C3-C4-C5-C6 -162°; C1-N2-C11-N12 73°; N2-C11-N12-H25 54° | 4.9
3: C1-N2-C3-C4 7°; C3-C4-C5-C6 160°; C1-N2-C11-N12 63°; N2-C11-N12-H25 -169° | 4.9
4: C1-N2-C3-C4 9°; C3-C4-C5-C6 -18°; C1-N2-C11-N12 -161°; N2-C11-N12-H25 74° | 9.4

### CN(/C=C\c1ccccc1)CN

1: C1-N2-C3-C4 173°; C3-C4-C5-C6 157°; C1-N2-C11-N12 68°; N2-C11-N12-H25 62° | 0.0
2: C1-N2-C3-C4 60°; C3-C4-C5-C6 -161°; C1-N2-C11-N12 -163°; N2-C11-N12-H25 52° | 0.9
3: C1-N2-C3-C4 -170°; C3-C4-C5-C6 137°; C1-N2-C11-N12 85°; N2-C11-N12-H25 -54° | 1.1
4: C1-N2-C3-C4 142°; C3-C4-C5-C6 -15°; C1-N2-C11-N12 -172°; N2-C11-N12-H25 54° | 5.0
5: C1-N2-C3-C4 57°; C3-C4-C5-C6 -161°; C1-N2-C11-N12 -68°; N2-C11-N12-H25 -71° | 6.0

### C/C=C/[C@@H](O)c1ccncc1

1: C2-C3-C4-O5 118°; C3-C4-O5-H18 -50°; C3-C4-C6-C7 64° | 0.0
2: C2-C3-C4-O5 122°; C3-C4-O5-H18 176°; C3-C4-C6-C7 91° | 4.3
3: C2-C3-C4-O5 -131°; C3-C4-O5-H18 -174°; C3-C4-C6-C7 95° | 4.4
4: C2-C3-C4-O5 -1°; C3-C4-O5-H18 177°; C3-C4-C6-C7 113° | 4.7
5: C2-C3-C4-O5 110°; C3-C4-O5-H18 56°; C3-C4-C6-C7 39° | 6.0

### C/C=C\[C@@H](O)c1ccncc1

1: C2-C3-C4-O5 125°; C3-C4-O5-H18 -51°; C3-C4-C6-C7 -115° | 0.0
2: C2-C3-C4-O5 136°; C3-C4-O5-H18 177°; C3-C4-C6-C7 95° | 3.4
3: C2-C3-C4-O5 141°; C3-C4-O5-H18 177°; C3-C4-C6-C7 -83° | 3.5